**Deprotonation enthalpies of CC(=O)NN1CCC(OC(C)=O)CC1, calculated (gas phase, 298.15 K, machine-learned potential, ±0.6 kcal/mol)**

ion formed: atom, deprotonation enthalpy (kcal/mol)
CC(=O)[N-]N1CCC(OC(C)=O)CC1: N, 349.2
[CH2-]C(=O)NN1CCC(OC(C)=O)CC1: C, 369.7